Proton affinities of CNc1cc(Cl)c(COC=NC2CCCC2)nc1N(C)CC(C)=O, computed (gas phase, 298.15 K, ±0.8 kcal/mol)

| ion formed | atom | proton affinity (kcal/mol) |
| --- | --- | --- |
| CNc1cc(Cl)c(COC=NC2CCCC2)[nH+]c1N(C)CC(C)=O | N | 239.6 |
| CNc1cc(Cl)c(COC=[NH+]C2CCCC2)nc1N(C)CC(C)=O | N | 239.4 |
| C[NH2+]c1cc(Cl)c(COC=NC2CCCC2)nc1N(C)CC(C)=O | N | 230.6 |
| CNc1cc(Cl)c(COC=NC2CCCC2)nc1[NH+](C)CC(C)=O | N | 229.4 |